Relaxed molecules, computed positions (Å). Atoms in the order of the SMILES, hydrogens last

atom x y z
C1 -1.120 -0.173 -1.469
Si2 0.092 0.443 -0.194
C3 1.807 0.617 -0.905
C4 -0.491 2.046 0.555
C5 0.175 -0.827 1.191
O6 -1.136 -1.242 1.738
C7 -0.370 -2.179 1.069
Br8 0.368 -3.602 2.129
H9 -2.079 -0.411 -1.007
H10 -1.295 0.590 -2.228
H11 -0.753 -1.066 -1.976
H12 1.839 1.404 -1.661
H13 2.137 -0.310 -1.374
H14 2.528 0.875 -0.129
H15 -0.587 2.821 -0.205
H16 0.206 2.404 1.312
H17 -1.464 1.914 1.029
H18 0.915 -0.723 1.981
H19 -0.772 -2.580 0.149

Bonds of each atom but hydrogen, with their lengths:
C1: Si2 1.864, H9 1.091, H10 1.090, H11 1.090
Si2: C1 1.864, C3 1.865, C4 1.863, C5 1.881
C3: Si2 1.865, H12 1.092, H13 1.090, H14 1.090
C4: Si2 1.863, H15 1.090, H16 1.090, H17 1.090
C5: Si2 1.881, O6 1.480, C7 1.463, H18 1.087
O6: C5 1.480, C7 1.383
C7: C5 1.463, O6 1.383, Br8 1.922, H19 1.081
Br8: C7 1.922

SMILES: C[Si](C)(C)[C@H]1O[C@@H]1Br

---

atom x y z
C1 2.201 -0.157 -1.814
C2 1.795 0.250 -0.610
C3 0.474 0.900 -0.334
C4 0.687 2.392 -0.080
O5 1.206 3.063 -1.210
C6 -0.216 0.269 0.877
C7 -0.538 -1.208 0.676
C8 -1.631 -1.504 -0.319
C9 -2.487 -0.618 -0.821
C10 -0.881 -1.855 2.004
F11 0.138 -1.766 2.871
F12 -1.156 -3.158 1.862
F13 -1.941 -1.287 2.587
H14 1.555 -0.071 -2.678
H15 3.181 -0.590 -1.963
H16 2.466 0.150 0.241
H17 -0.157 0.804 -1.219
H18 1.341 2.525 0.791
H19 -0.267 2.868 0.144
H20 1.973 2.570 -1.512
H21 -1.128 0.820 1.113
H22 0.441 0.370 1.744
H23 0.368 -1.725 0.348
H24 -1.714 -2.541 -0.620
H25 -2.463 0.430 -0.556
H26 -3.249 -0.928 -1.520

Bonds of each atom but hydrogen, with their lengths:
C1: C2 1.334, H14 1.082, H15 1.082
C2: C1 1.334, C3 1.498, H16 1.088
C3: C2 1.498, C4 1.528, C6 1.530, H17 1.091
C4: C3 1.528, O5 1.413, H18 1.097, H19 1.089
O5: C4 1.413, H20 0.960
C6: C3 1.530, C7 1.525, H21 1.091, H22 1.092
C7: C6 1.525, C8 1.507, C10 1.517, H23 1.093
C8: C7 1.507, C9 1.330, H24 1.083
C9: C8 1.330, H25 1.081, H26 1.080
C10: C7 1.517, F11 1.341, F12 1.339, F13 1.336
F11: C10 1.341
F12: C10 1.339
F13: C10 1.336

Double bonds: C1=C2, C8=C9

SMILES: C=C[C@H](CO)C[C@H](C=C)C(F)(F)F